# Reaction energies (calculated, gas phase, 298.15 K, ±2 to 5 kJ/mol)

| reaction | type | reaction enthalpy (kJ/mol) | Gibbs energy of reaction (kJ/mol) |
| --- | --- | --- | --- |
| C#CC (propyne) + CNC(=O)OCS(C)(=O)=O = C#CCNC(=O)OCS(C)(=O)=O + C (methane) | reverse of the exchange of groups with methane | -2.0 | 7.6 |
| C#Cc1nc(C(=O)OC)oc1[N+](=O)[O-] + O (water) = C#Cc1coc(C(=O)OC)n1 + O[N+](=O)[O-] (nitric acid) | reverse of the nitration of the aromatic ring with nitric acid | 79.6 | 74.2 |
| Fc1c(CC(Cl)c2cccc3c2CNCC3)n[nH]c1C(F)(F)F = Fc1c(C=Cc2cccc3c2CNCC3)n[nH]c1C(F)(F)F + Cl (hydrogen chloride) | reverse of the addition of hydrogen chloride to the C=C bond | 45.4 | -2.4 |
| CC(=O)NC1CCC(=O)C(Cl)C1 + Br (hydrogen bromide) = CC(=O)NC1CCC(=O)C(Br)C1 + Cl (hydrogen chloride) | reverse of the exchange of bromine for chlorine | -8.6 | -9.8 |
| CC1CCC(OC(=O)c2nc([N+](=O)[O-])ns2)C1 + O (water) = CC1CCC(OC(=O)c2ncns2)C1 + O[N+](=O)[O-] (nitric acid) | reverse of the nitration of the aromatic ring with nitric acid | 85.3 | 79.0 |
| C=CCC(=NO)C(F)(F)Cl + Cl (hydrogen chloride) = C=CCC(=NO)C(F)F + ClCl (chlorine) | reverse of the chlorination of a saturated carbon | 111.9 | 107.4 |
| COC(Cl)OC(=O)CCN + Cl (hydrogen chloride) = COCOC(=O)CCN + ClCl (chlorine) | reverse of the chlorination of a saturated carbon | 128.7 | 127.1 |
| C=CC1CC(Cl)CC(C(=O)N=[N+]=[N-])C1 + Cl (hydrogen chloride) = C=CC1CCCC(C(=O)N=[N+]=[N-])C1 + ClCl (chlorine) | reverse of the chlorination of a saturated carbon | 130.6 | 126.4 |
| CP(CCl)c1cc(-c2ccccc2)[nH]n1 + Cl (hydrogen chloride) = CP(C)c1cc(-c2ccccc2)[nH]n1 + ClCl (chlorine) | reverse of the chlorination of a saturated carbon | 111.6 | 108.5 |
| C#N (hydrogen cyanide) + CC1CNC1=O = N#CC1CNC1=O + C (methane) | reverse of the exchange of groups with methane | -20.9 | -19.1 |
| COC(=O)c1ccc(SCCl)nn1 + Cl (hydrogen chloride) = COC(=O)c1ccc(SC)nn1 + ClCl (chlorine) | reverse of the chlorination of a saturated carbon | 104.2 | 100.7 |